Heats of reaction, calculated (isolated molecules, 298.15 K, ±3 kJ/mol)

reaction: ΔH (kJ/mol); ΔG (kJ/mol); log10 K
[C-]#[N+]Cc1ccc(OC)cc1 + ClCl → [C-]#[N+]Cc1ccc(OC)c(Cl)c1 + Cl: -114; -111; 19.5
[C-]#[N+]Cc1ccc(OC)cc1 + ClCl → [C-]#[N+]Cc1ccc(OCCl)cc1 + Cl: -125; -122; 21.3
[C-]#[N+]Cc1ccc(OC)cc1 + C → COc1ccc(C)cc1 + [C-]#[N+]C: 9; 2; -0.3
[C-]#[N+]Cc1ccc(OC)cc1 → COc1ccc(CC#N)cc1: -99; -98; 17.2
[C-]#[N+]Cc1ccc(OC)cc1 + O[N+](=O)[O-] → [C-]#[N+]Cc1ccc(OC)c([N+](=O)[O-])c1 + O: -103; -97; 17.0
[C-]#[N+]Cc1ccc(OC)cc1 + ClCl → [C-]#[N+]C(Cl)c1ccc(OC)cc1 + Cl: -109; -106; 18.6
[C-]#[N+]Cc1ccc(OC)cc1 + O[N+](=O)[O-] → [C-]#[N+]Cc1ccc(OC)cc1[N+](=O)[O-] + O: -121; -113; 19.7
[C-]#[N+]Cc1ccc(OC)cc1 + ClCl → [C-]#[N+]Cc1ccc(OC)cc1Cl + Cl: -127; -124; 21.7
[C-]#[N+]Cc1ccco1 + C → Cc1ccco1 + [C-]#[N+]C: 0; -5; 0.9
[C-]#[N+]Cc1ccco1 + O[N+](=O)[O-] → [C-]#[N+]Cc1cc([N+](=O)[O-])co1 + O: -108; -102; 17.9
[C-]#[N+]Cc1ccco1 → N#CCc1ccco1: -93; -92; 16.1
[C-]#[N+]Cc1ccco1 + O[N+](=O)[O-] → [C-]#[N+]Cc1ccc([N+](=O)[O-])o1 + O: -102; -97; 16.9
[C-]#[N+]Cc1ccco1 + ClCl → [C-]#[N+]Cc1cc(Cl)co1 + Cl: -106; -105; 18.4
[C-]#[N+]Cc1ccco1 + ClCl → [C-]#[N+]Cc1occc1Cl + Cl: -108; -106; 18.5
[C-]#[N+]Cc1ccco1 + ClCl → [C-]#[N+]C(Cl)c1ccco1 + Cl: -97; -95; 16.7